**Reaction thermochemistry (calculated, isolated molecules, 298.15 K, ±0.02 to 0.05 eV)**

reaction,heat of reaction (eV)
O=[N+]([O-])c1ccnc2ncoc12 + O (water) -> c1cnc2ncoc2c1 + O[N+](=O)[O-] (nitric acid),1.014
C#Cn1cc(Cl)c([N+](=O)[O-])c1 + O (water) -> C#Cn1ccc(Cl)c1 + O[N+](=O)[O-] (nitric acid),1.062
CC(C)(C)CC#CC(=O)CCl + Cl (hydrogen chloride) -> CC(=O)C#CCC(C)(C)C + ClCl (chlorine),1.065
OC(O)c1cc(Br)[nH]n1 -> O=Cc1cc(Br)[nH]n1 + O (water),0.173
CC (ethane) + CNC(=O)NCC(=O)OC -> CCNC(=O)NCC(=O)OC + C (methane),-0.207
Cc1nc(N(C)C2CC(Cl)C(NN)CS2)c2c(Cl)ncc(N)c2n1 + Cl (hydrogen chloride) -> Cc1nc(N(C)C2CC(Cl)C(NN)CS2)c2cncc(N)c2n1 + ClCl (chlorine),1.016
COC(O)C(Cc1cccs1)C(N)=O -> NC(=O)C(C=O)Cc1cccs1 + CO (methanol),0.605
CC(C)(C)CC(Br)C[N+](=O)[O-] -> CC(C)(C)C=CC[N+](=O)[O-] + Br (hydrogen bromide),0.630